Computed conformers (isolated molecules, atoms numbered as in the SMILES, hydrogens last, machine-learned potential, ±0.4 kJ/mol)

FC(F)(F)c1ccc([C@H]2C=CCCC2)cc1:

conformer: shape, relative energy (kJ/mol)
- 1: F1-C2-C5-C6 146°; C7-C8-C9-C10 -44°, 0.00
- 2: F1-C2-C5-C6 -97°; C7-C8-C9-C10 -30°, 0.82

CCc1nnnc(C(N)=O)c1NC(=O)c1nn[nH]n1:

- 1: C1-C2-C3-N4 -34°; N6-C7-C8-N9 -7°; C7-C8-N9-H25 4°; C7-C11-N12-C13 -134°; C11-N12-C13-O14 -6°; hydrogen bond N12-H···O10 1.90 Å, 0.00
- 2: C1-C2-C3-N4 62°; N6-C7-C8-N9 -8°; C7-C8-N9-H25 4°; C7-C11-N12-C13 -133°; C11-N12-C13-O14 -7°; hydrogen bond N12-H···O10 1.89 Å, 0.33
- 3: C1-C2-C3-N4 -119°; N6-C7-C8-N9 -8°; C7-C8-N9-H25 4°; C7-C11-N12-C13 -138°; C11-N12-C13-O14 -3°; hydrogen bond N12-H···O10 1.87 Å, 2.54
- 4: C1-C2-C3-N4 -32°; N6-C7-C8-N9 -7°; C7-C8-N9-H25 177°; C7-C11-N12-C13 -134°; C11-N12-C13-O14 -6°; hydrogen bond N12-H···O10 1.89 Å, 3.00
- 5: C1-C2-C3-N4 -120°; N6-C7-C8-N9 -8°; C7-C8-N9-H25 3°; C7-C11-N12-C13 -138°; C11-N12-C13-O14 -3°; hydrogen bond N12-H···O10 1.86 Å, 5.54

Cc1ccc([C@H](c2ccccc2)[C@@H]2CO2)cc1:

- 1: C4-C5-C6-C7 104°; C5-C6-C7-C8 -51°; C5-C6-C13-C14 148°, 0.00
- 2: C4-C5-C6-C7 -135°; C5-C6-C7-C8 -137°; C5-C6-C13-C14 -88°, 1.46
- 3: C4-C5-C6-C7 -127°; C5-C6-C7-C8 39°; C5-C6-C13-C14 -85°, 1.49
- 4: C4-C5-C6-C7 27°; C5-C6-C7-C8 -94°; C5-C6-C13-C14 22°, 2.21
- 5: C4-C5-C6-C7 117°; C5-C6-C7-C8 -33°; C5-C6-C13-C14 -87°, 3.90